Computed positions (Å) and forces (eV/Å, ±0.009), one bond to hydrogen stretched or pressed. Atoms in the order of the SMILES, hydrogens last

| molecule | bond | relaxed length (Å) | length (Å) | force on H, away from its neighbour (eV/Å) | energy above the relaxed shape (eV) |
| --- | --- | --- | --- | --- | --- |
| CC(C)/C=C/C=C/C=C/c1ccco1 | C1–H15 | 1.090 | 1.200 | -2.630 | 0.160 |

# CC(C)/C=C/C=C/C=C/c1ccco1

30
positions, forces
C -2.263 -4.565 0.834 -1.492 -1.674 -0.654
C -2.757 -3.225 0.290 -0.071 -0.090 -0.044
C -4.168 -2.934 0.800 -0.002 0.004 0.042
C -1.821 -2.124 0.677 0.023 -0.016 0.036
C -1.144 -1.350 -0.185 0.001 -0.005 -0.008
C -0.245 -0.291 0.213 0.013 0.018 -0.036
C 0.430 0.485 -0.661 -0.016 -0.030 0.031
C 1.326 1.543 -0.270 0.010 0.015 -0.028
C 1.992 2.309 -1.159 -0.019 -0.014 0.039
C 2.892 3.375 -0.815 0.021 0.004 -0.007
C 3.634 4.224 -1.587 -0.034 -0.022 -0.004
C 4.341 5.078 -0.689 0.046 0.043 -0.006
C 3.980 4.688 0.558 -0.023 -0.017 0.013
O 3.100 3.653 0.505 0.015 0.017 -0.021
H -3.011 -5.450 0.523 1.656 1.921 0.696
H -1.270 -4.803 0.456 -0.046 -0.077 -0.042
H -2.212 -4.536 1.923 -0.065 -0.075 0.009
H -2.784 -3.278 -0.801 0.002 -0.001 0.002
H -4.545 -1.994 0.402 -0.003 0.020 -0.008
H -4.854 -3.731 0.514 0.004 -0.008 -0.003
H -4.170 -2.865 1.890 -0.001 0.000 -0.025
H -1.694 -1.953 1.745 -0.001 0.000 -0.002
H -1.268 -1.515 -1.252 -0.001 -0.002 0.005
H -0.116 -0.122 1.277 0.002 0.006 0.009
H 0.299 0.313 -1.725 -0.001 0.003 -0.002
H 1.463 1.723 0.790 0.000 0.001 0.004
H 1.862 2.135 -2.219 0.002 0.002 -0.020
H 3.663 4.229 -2.663 0.003 0.002 0.008
H 5.023 5.873 -0.934 -0.020 -0.025 0.006
H 4.246 5.026 1.542 0.001 0.002 0.011